Computed electron affinities of radicals (isolated molecules, 298.15 K, machine-learned potential, ±0.5 kcal/mol):

radical,anion,electron affinity (kcal/mol)
[CH2]C(=O)Nc1c[nH]c([N+](=O)[O-])n1,[CH2-]C(=O)Nc1c[nH]c([N+](=O)[O-])n1,51.8
CC(=O)[N]c1c[nH]c([N+](=O)[O-])n1,CC(=O)[N-]c1c[nH]c([N+](=O)[O-])n1,73.1
CC(=O)NC1=C[N]C([N+](=O)[O-])=N1,CC(=O)Nc1c[n-]c([N+](=O)[O-])n1,81.1